Computed positions (Å) and forces (eV/Å, ±0.009), a distorted molecule. Atoms in the order of the SMILES, hydrogens last

# CP(C)C/C=C\F

Energy above the relaxed shape: 3.71 eV

17
positions, forces
C 0.86 0.90 -1.21 2.79 -3.97 0.84
P -0.36 1.12 0.19 0.99 4.75 -3.24
C 0.70 1.82 1.47 3.35 -2.40 1.37
C -0.58 -0.46 0.65 -5.83 -3.35 1.38
C -1.48 -1.29 -0.38 -1.36 8.01 6.04
C -0.91 -2.17 -0.97 4.10 -11.15 -8.94
F 0.37 -2.78 -0.70 -2.25 1.87 -0.10
H 0.63 0.11 -1.99 -0.84 1.57 0.33
H 1.80 0.16 -0.85 -1.87 2.03 0.05
H 1.40 1.75 -1.60 -0.41 0.48 -0.29
H 1.29 2.71 1.20 -0.37 -0.53 -0.30
H 0.17 2.07 2.37 -0.58 0.05 0.38
H 1.54 0.93 1.85 -2.10 2.46 -1.13
H -1.23 -0.34 1.56 0.47 -0.27 -0.56
H 0.13 -1.11 0.93 3.30 -1.77 0.88
H -2.46 -0.92 -0.56 -0.51 0.05 -0.50
H -1.34 -2.84 -2.06 1.13 2.16 3.79